**Calculated conformers of C=C(Cl)C[C@@H]1C[C@]23N[C@@H]2NCS[C@]3(/C=N/O)O1 (isolated molecules, atoms numbered as in the SMILES, hydrogens last, ±0.4 kJ/mol)**

conformer	shape	relative energy (kJ/mol)
1	C1-C2-C4-C5 -112°; C2-C4-C5-C6 177°; S12-C13-C14-N15 114°; C14-N15-O16-H31 -179°	0.00
2	C1-C2-C4-C5 -6°; C2-C4-C5-C6 -174°; S12-C13-C14-N15 116°; C14-N15-O16-H31 -179°	3.97
3	C1-C2-C4-C5 -2°; C2-C4-C5-C6 -70°; S12-C13-C14-N15 115°; C14-N15-O16-H31 -178°	4.58
4	C1-C2-C4-C5 80°; C2-C4-C5-C6 49°; S12-C13-C14-N15 116°; C14-N15-O16-H31 -179°	6.52
5	C1-C2-C4-C5 114°; C2-C4-C5-C6 -64°; S12-C13-C14-N15 118°; C14-N15-O16-H31 -179°	9.97